## Electron affinities of radicals, computed (gas phase, 298.15 K, machine-learned potential, ±2 kJ/mol)

radical: anion | electron affinity (kJ/mol)
C=CC(OC=CB([O])O)C(=C)C: C=CC(OC=CB([O-])O)C(=C)C | 299.3